Heats of reaction (calculated, gas phase, 298.15 K, ±0.4 kcal/mol):

reaction,reaction enthalpy (kcal/mol),Gibbs energy of reaction (kcal/mol)
O=C=CCO ⇌ O=C=CC=O + [H][H],11.4,3.0
O=C=CCO + C ⇌ CC=C=O + CO,6.4,4.4